Proton affinities, computed (isolated molecules, 298.15 K, from a machine-learned potential, ±0.02 eV)

CC(C)(C)COC(=O)O:

| ion formed | atom | proton affinity (eV) |
| --- | --- | --- |
| CC(C)(C)COC(O)=[OH+] | O | 8.509 |
| CC(C)(C)C[OH+]C(=O)O | O | 7.686 |
| CC(C)(C)COC(=O)[OH2+] | O | 7.426 |

FCC1NC1C(F)(F)F:

| ion formed | atom | proton affinity (eV) |
| --- | --- | --- |
| FCC1[NH2+]C1C(F)(F)F | N | 8.922 |